Cube of single atoms of H, Na and O, Na6H4O8, calculated

Start (Å):
Na 1.57 0.05 0.07
O 3.37 0.00 0.01
O 3.43 1.43 -0.19
Na 3.38 3.12 -0.08
O 2.16 3.41 0.02
H 0.56 3.44 0.03
Na -0.06 2.33 0.09
O -0.00 0.03 2.54
H 2.32 0.06 3.41
Na 3.48 0.57 3.52
H 3.37 2.17 3.53
O 3.05 3.61 3.41
H 1.46 3.54 3.38
O -0.11 3.25 3.38
O -0.01 1.59 3.49
Na 3.45 0.02 1.67
O 3.49 3.53 1.75
Na -0.02 3.55 1.79

Relaxed: Na6H4O8
Energy released: 3919 kJ/mol, ±2%

Relaxed positions (Å):
Na (1.77, -0.49, 1.66); O (2.80, 0.10, -0.22); O (3.27, 1.20, 0.76); Na (3.59, 3.41, 0.62); O (1.54, 3.91, -0.00); H (1.26, 4.65, -0.53); Na (1.33, 1.73, -0.38); O (0.38, 1.24, 1.73); H (3.68, -0.88, 2.82); Na (3.61, 1.33, 3.04); H (2.78, 3.99, 4.25); O (2.61, 3.44, 3.49); H (-0.94, 1.89, 3.83); O (-1.11, 2.44, 3.05); O (-0.99, 1.40, 1.99); Na (4.55, -0.61, 0.82); O (3.97, 3.52, 2.83); Na (0.80, 3.47, 2.03)

Heated to 2200 K, 1.5 ps at each temperature: Na6H4O6 and O2

---

House of single atoms of Zn, Zn16

Start (Å):
Zn (-4.14, -0.01, 0.05); Zn (-2.24, -0.00, 0.03); Zn (-0.38, 0.03, -0.05); Zn (1.58, 0.06, -0.02); Zn (3.56, -0.02, 0.03); Zn (4.13, 1.38, 0.01); Zn (4.06, 3.37, 0.06); Zn (4.06, 5.33, 0.12); Zn (2.79, 6.70, -0.00); Zn (1.43, 7.95, 0.01); Zn (0.31, 9.39, -0.04); Zn (-1.22, 8.34, 0.01); Zn (-2.72, 7.00, 0.06); Zn (-3.92, 5.72, 0.03); Zn (-4.11, 3.76, 0.02); Zn (-4.03, 1.87, 0.02)

Relaxed: Zn16
Energy released: 3438 kJ/mol, ±2%

Heated to 2200 K, 1.5 ps at each temperature: 2 Zn2 and 12 Zn

---

Stick-man of single atoms of Al, Cl and H, Al6H6Cl6

Start (Å):
H (0.78, 1.27, 0.09); Al (-0.83, 1.43, 0.05); Cl (-1.59, -0.02, 0.01); H (-0.77, -1.40, -0.07); Al (0.74, -1.42, 0.05); Cl (-0.07, -3.23, -0.01); H (0.06, -4.86, 0.01); Al (-0.03, -6.24, -0.06); Cl (-3.69, -0.35, 0.00); H (-2.41, -1.36, -0.07); Al (2.47, -1.02, -0.10); Cl (3.70, -0.10, 0.08); H (-2.51, -10.51, 0.00); Al (-1.85, -9.36, -0.01); Cl (-1.14, -8.13, -0.03); H (1.15, -8.09, -0.01); Al (1.94, -9.24, 0.05); Cl (2.61, -10.48, 0.00)

Relaxed: Al5H5Cl4, HCl and AlCl
Energy released: 1416 kcal/mol, ±2%

Relaxed positions (Å):
H (1.10, -2.31, 0.24); Al (1.16, -0.81, -0.64); Cl (-0.16, 0.62, 0.20); H (0.60, -1.85, -1.87); Al (1.36, -3.39, -1.11); Cl (-0.30, -4.63, -2.02); H (-2.54, -5.46, 3.18); Al (-1.75, -6.31, 2.12); Cl (-2.42, -2.26, 0.11); H (-1.96, -1.08, 0.28); Al (3.28, -1.79, -1.54); Cl (5.19, -1.53, -2.32); H (-0.79, -9.85, 0.78); Al (-0.99, -8.30, 0.81); Cl (-3.24, -7.60, 0.83); H (-1.33, -5.23, 0.77); Al (-0.28, -6.16, -0.23); Cl (1.67, -5.20, 0.41)

Heated to 2200 K, 1.5 ps at each temperature: Al2H2Cl, AlH2Cl, AlHCl, 2 AlCl and HCl (hydrogen chloride)

---

Tree of single atoms of C and N, C8N4

Start (Å):
C (-0.01, 0.05, 0.12); C (-0.04, 1.38, 0.02); C (0.06, 2.65, -0.09); C (0.13, 3.94, -0.07); C (-0.03, 5.14, -0.00); C (0.05, 6.50, -0.03); N (-2.89, 2.82, 0.02); N (-1.40, 2.27, -0.04); N (1.33, 2.26, -0.00); N (2.74, 2.84, 0.05); C (-1.97, 5.17, 0.03); C (1.90, 5.21, 0.16)

Relaxed: C8 and 2 N2 (nitrogen)
Energy released: 27.8 eV, ±2%